Calculated forces (±0.009 eV/Å), one bond to hydrogen stretched or pressed. Atoms in the order of the SMILES, hydrogens last

molecule                               bond     relaxed length (Å)  length (Å)  force on H, away from its neighbour (eV/Å)  energy above the relaxed shape (eV)
CS[C@H]1C(=O)NC(=O)[C@@H]1c1ccc(C)cc1  C1–H19   1.085               0.955       6.483                                       0.370
FC(F)(F)Oc1cccnc1-c1ccccc1             C13–H21  1.079               0.951       6.706                                       0.381
C[Si](C)(C)/C=C\C1CC1                  C3–H14   1.091               0.960       6.325                                       0.362
C=C[C@H](Cl)N/C=C\C(F)F                C8–H18   1.090               1.003       3.670                                       0.146
C/C=N\COC                              C2–H10   1.089               1.416       -4.393                                      0.983
CS(=O)(=O)[C@H]1C[C@H]1/C=C/Cl         C7–H17   1.081               1.190       -2.737                                      0.165
C=CC/C(=N\C)c1ccc(N)cc1                C12–H26  1.083               1.407       -4.706                                      1.032